Computed bond dissociation enthalpies (isolated molecules, 298.15 K, some bonds left out, ±0.02 eV):

CC(=O)COCC=O:

bond: radicals formed | bond dissociation enthalpy (eV)
C-O: CC(=O)C[O] + [CH2]C=O | 3.267
C-O: [CH2]C(C)=O + [O]CC=O | 3.391
C-C: [CH2]OCC(C)=O + formyl radical, [CH]=O | 3.394
C-C: acetyl radical, C[C]=O + [CH2]OCC=O | 3.412
C-H: CC(=O)CO[CH]C=O + hydrogen atom, [H] | 3.510
C-H: CC(=O)[CH]OCC=O + hydrogen atom, [H] | 3.640
C-C: methyl radical, [CH3] + O=[C]COCC=O | 3.660
C-H: CC(=O)COC[C]=O + hydrogen atom, [H] | 3.846
C-H: [CH2]C(=O)COCC=O + hydrogen atom, [H] | 4.150

O=C(CS)NC[N+](=O)[O-]:

C-N: [CH2]NC(=O)CS + O=[N+][O-] | 2.395
C-S: [CH2]C(=O)NC[N+](=O)[O-] + sulfanyl radical, [SH] | 3.102
C-C: O=[C]NC[N+](=O)[O-] + [CH2]S | 3.671
C-H: O=C([CH]S)NC[N+](=O)[O-] + hydrogen atom, [H] | 3.723
S-H: O=C(C[S])NC[N+](=O)[O-] + hydrogen atom, [H] | 3.801
C-H: O=C(CS)N[CH][N+](=O)[O-] + hydrogen atom, [H] | 3.864
C-N: O=[C]CS + [NH]C[N+](=O)[O-] | 4.224
C-N: [NH]C(=O)CS + [CH2][N+](=O)[O-] | 4.277
N-H: O=C(CS)[N]C[N+](=O)[O-] + hydrogen atom, [H] | 4.832

NC(CC(F)F)N=O:

C-N: N[CH]CC(F)F + [N]=O | 1.585
C-C: N[CH]N=O + [CH2]C(F)F | 2.634
C-N: amino radical, [NH2] + O=N[CH]CC(F)F | 2.641
C-H: N[C](CC(F)F)N=O + hydrogen atom, [H] | 2.839
N-H: [NH]C(CC(F)F)N=O + hydrogen atom, [H] | 4.453
C-H: NC(C[C](F)F)N=O + hydrogen atom, [H] | 4.454
C-H: NC([CH]C(F)F)N=O + hydrogen atom, [H] | 4.468
C-F: NC(C[CH]F)N=O + fluorine atom, [F] | 5.264

C=CC1C(=O)NC1Cl:

C-Cl: C=CC1[CH]NC1=O + chlorine atom, [Cl] | 3.648
C-H: C=C[C]1C(=O)NC1Cl + hydrogen atom, [H] | 3.689
C-H: C=CC1[C](Cl)NC1=O + hydrogen atom, [H] | 4.228
C-C: vinyl radical, [CH]=C + O=C1[CH]C(Cl)N1 | 4.407
C-H: C=[C]C1C(=O)NC1Cl + hydrogen atom, [H] | 4.671
C-H: [CH]=CC1C(=O)NC1Cl + hydrogen atom, [H] | 4.856

O=C1CC(Br)N1:

C-Br: O=C1C[CH]N1 + bromine atom, [Br] | 3.017
C-H: O=C1C[C](Br)N1 + hydrogen atom, [H] | 4.231
C-H: O=C1[CH]C(Br)N1 + hydrogen atom, [H] | 4.365
N-H: O=C1CC(Br)[N]1 + hydrogen atom, [H] | 4.824

NC1CCCC(Br)N1:

C-Br: NC1CCC[CH]N1 + bromine atom, [Br] | 3.043
C-N: amino radical, [NH2] + BrC1CCC[CH]N1 | 3.661
C-H: N[C]1CCCC(Br)N1 + hydrogen atom, [H] | 4.014
C-H: NC1CCC[C](Br)N1 + hydrogen atom, [H] | 4.207
C-H: NC1C[CH]CC(Br)N1 + hydrogen atom, [H] | 4.328
N-H: NC1CCCC(Br)[N]1 + hydrogen atom, [H] | 4.331
C-H: NC1[CH]CCC(Br)N1 + hydrogen atom, [H] | 4.366
N-H: [NH]C1CCCC(Br)N1 + hydrogen atom, [H] | 4.459

CCNC(N)=S:

C-N: ethyl radical, [CH2]C + [NH]C(N)=S | 3.466
C-C: methyl radical, [CH3] + [CH2]NC(N)=S | 3.568
C-H: C[CH]NC(N)=S + hydrogen atom, [H] | 3.959
C-N: CC[NH] + N[C]=S | 3.963
C-N: CCN[C]=S + amino radical, [NH2] | 3.987
N-H: CCNC([NH])=S + hydrogen atom, [H] | 4.190
N-H: CC[N]C(N)=S + hydrogen atom, [H] | 4.193
C-H: [CH2]CNC(N)=S + hydrogen atom, [H] | 4.428

OCCc1nnns1:

C-C: [CH2]O + [CH2]c1nnns1 | 3.428
C-H: OC[CH]c1nnns1 + hydrogen atom, [H] | 3.951
C-H: O[CH]Cc1nnns1 + hydrogen atom, [H] | 4.116
C-O: hydroxyl radical, [OH] + [CH2]Cc1nnns1 | 4.184
O-H: [O]CCc1nnns1 + hydrogen atom, [H] | 4.633
C-C: [CH2]CO + [c]1nnns1 | 4.809